**Calculated reaction enthalpies from bond strengths (gas phase, 298.15 K, bond dissociation enthalpies in kcal/mol, machine-learned potential, ±0.5 kcal/mol)**

O=CC1CCN(O)C1 + CCl (chloromethane) → CC(=O)C1CCN(O)C1 + Cl (hydrogen chloride): ΔH -14.5 kcal/mol
  broken: C-H in O=CC1CCN(O)C1 89.5, C-Cl in CCl (chloromethane) 83.6
  formed: C-C in CC(=O)C1CCN(O)C1 84.6, H-Cl in Cl (hydrogen chloride) 103.0